# Enthalpies of isomers of C7H7N3O3S (computed, isolated molecules, 298.15 K, machine-learned potential, ±0.03 eV)

isomer	ΔH relative to the lowest isomer listed (eV)
O=S(=O)(Nc1ncco1)c1ccc[nH]1	0.000
O=[N+]([O-])c1ccc(NC(=S)NO)cc1	2.972